# Isomers, calculated (isolated molecules, 298.15 K, ±0.01 eV)

## C9H19N

isomer                      relative enthalpy (eV)
C[C@@H]1CCC[C@@H](N(C)C)C1  0.009
C[C@@H]1CCC[C@H](N(C)C)C1   0.000

## C14H18OS

isomer                               relative enthalpy (eV)
CS[C@@H]1CCC(=O)[C@@H](Cc2ccccc2)C1  0.010
CS[C@@H]1CCC(=O)[C@H](Cc2ccccc2)C1   0.000

## C4H8N2O2

isomer                         relative enthalpy (eV)
NC[C@@H]1C[C@@H]1[N+](=O)[O-]  0.084
NC[C@@H]1C[C@H]1[N+](=O)[O-]   0.000

## C11H21N3O3

isomer                                            relative enthalpy (eV)
CCO[C@@H]1CCN[C@@H](C[C@H](C(N)=O)[C@@H]2CO2)N1   0.201
CCO[C@@H]1CCN[C@H](C[C@@H](C(N)=O)[C@H]2CO2)N1    0.132
CCO[C@@H]1CCN[C@@H](C[C@@H](C(N)=O)[C@@H]2CO2)N1  0.049
CCO[C@@H]1CCN[C@@H](C[C@H](C(N)=O)[C@H]2CO2)N1    0.000

## C11H18O2

isomer                               relative enthalpy (eV)
CC(=O)[C@@H]1CC[C@@H](C(C)(C)C)C1=O  0.025
CC(=O)[C@@H]1CC[C@H](C(C)(C)C)C1=O   0.000

## C8H16O4S3

isomer                                      relative enthalpy (eV)
CS[C@@]1(S(C)(=O)=O)CC[C@H](S(C)(=O)=O)C1   0.003
CS[C@@]1(S(C)(=O)=O)CC[C@@H](S(C)(=O)=O)C1  0.000